**Calculated electron affinities of radicals (gas phase, 298.15 K, from a machine-learned potential, ±0.02 eV)**

radical: anion, electron affinity (eV)
C#CC([NH])CC(C)=O: C#CC([NH-])CC(C)=O, 1.521
C#CC(N)CC([CH2])=O: C#CC(N)CC([CH2-])=O, 2.117
C#CC(N)[CH]C(C)=O: C#CC(N)[CH-]C(C)=O, 2.221
C[N+]([O-])=C[S]: C[N+]([O-])=C[S-], 2.254
[C]#CC(N)CC(C)=O: [C-]#CC(N)CC(C)=O, 3.241